## Calculated bonds broken and formed (isolated molecules, 298.15 K, bond dissociation enthalpies in kcal/mol, ±0.5 kcal/mol)

CC(=O)NNC(=O)NC#N + C -> CC(C)=O + N#CNC(=O)NN
Broken: C-N in CC(=O)NNC(=O)NC#N 75.7, C-H in C 104.7
Formed: C-C in CC(C)=O 84.2, N-H in N#CNC(=O)NN 85.0
ΔH = 180.4 - 169.2 = 11.2 kcal/mol

NCOc1nsc(Cl)n1 + Cl -> NCl + COc1nsc(Cl)n1
Broken: N-C in NCOc1nsc(Cl)n1 92.7, Cl-H in Cl 103.0
Formed: N-Cl in NCl 61.3, C-H in COc1nsc(Cl)n1 99.7
ΔH = 195.7 - 161.0 = 34.7 kcal/mol

CC(=O)CN1CC1CC(=O)O + Br -> CC(=O)CBr + O=C(O)CC1CN1
Broken: C-N in CC(=O)CN1CC1CC(=O)O 74.7, Br-H in Br 87.2
Formed: C-Br in CC(=O)CBr 62.5, N-H in O=C(O)CC1CN1 95.7
ΔH = 161.9 - 158.2 = 3.7 kcal/mol